Electron affinities of radicals, computed (isolated molecules, 298.15 K, machine-learned potential, ±3 kJ/mol):

radical: anion | electron affinity (kJ/mol)
COc1cccc(S(=O)(=O)N[CH]S(C)(=O)=O)c1: COc1cccc(S(=O)(=O)N[CH-]S(C)(=O)=O)c1 | 247.8
[CH2]S(=O)(=O)CNS(=O)(=O)c1cccc(OC)c1: [CH2-]S(=O)(=O)CNS(=O)(=O)c1cccc(OC)c1 | 271.0
COc1cccc(S(=O)(=O)[N]CS(C)(=O)=O)c1: COc1cccc(S(=O)(=O)[N-]CS(C)(=O)=O)c1 | 379.5